# Enthalpies of isomers (calculated, isolated molecules, 298.15 K)

## C8H11NS (±0.5 kcal/mol)

isomer: enthalpy above the lowest of these (kcal/mol)
- Nc1ccc(CCS)cc1: 0.0
- CSCc1ccc(N)cc1: 1.8
- SCNCc1ccccc1: 10.8
- CC/C(=N\C)c1cccs1: 18.3
- CN(C)/C=C/c1cccs1: 27.1

## C6H9ClO3 (±0.5 kcal/mol)

- CC(=O)[C@]1(O)CCO[C@@H]1Cl: 0.0
- O=C(CCl)CC(=O)CCO: 0.9
- O=C(OCC1CC1)[C@H](O)Cl: 10.3
- O=C(OCCl)[C@H](O)C1CC1: 12.3
- COCC(=O)CC(=O)CCl: 13.9

## C6H12BN4O5PS (±0.3 kcal/mol)

- CP(C)OB(O)c1nncn1/C(=N\O)S(C)(=O)=O: 0.0
- CP(C)OB(O)c1nncn1/C(=N/O)S(C)(=O)=O: 3.5

## C6H6O2 (±0.18 kcal/mol)

- C=C(C=O)/C=C/C=O: 0.0
- C=C(C=O)/C=C\C=O: 3.4

## C8H11ClO (±0.2 kcal/mol)

- O=C(/C=C/CCl)CC1CC1: 0.0
- O=C(/C=C\CCl)CC1CC1: 1.3

## C6H5F3O3 (±0.5 kcal/mol)

- O=CC(C=O)/C=C\OC(F)(F)F: 0.0
- COC(=O)C=C=COC(F)(F)F: 10.4

## C12H16N6O (±0.3 kcal/mol)

- C[C@H]1CN[C@]2(C(=O)n3cnnn3)C[C@H](C#N)C[C@@H]2C1: 0.0
- C[C@H]1CN[C@]2(C(=O)n3cnnn3)C[C@@H](C#N)C[C@@H]2C1: 1.2
- C[C@H]1CN[C@]2(C(=O)n3cnnn3)C[C@@H](C#N)C[C@H]2C1: 3.1
- C[C@H]1CN[C@]2(C(=O)n3cnnn3)C[C@H](C#N)C[C@H]2C1: 3.6

## C10H17F3O3S (±0.3 kcal/mol)

- CC(C)(CS(C)(=O)=O)[C@@H]1C[C@H](OC(F)(F)F)C1: 0.0
- CC(C)(CS(C)(=O)=O)[C@@H]1C[C@@H](OC(F)(F)F)C1: 1.3